Geometry, calculated (isolated molecules, Å, at the energy minimum)

33
C11H12N6O2S2
H -1.9236 0.3613 -3.3007
H -2.4596 2.4377 1.5695
S -2.7000 1.2539 0.9954
S 0.2186 -2.6205 1.9548
H -1.2735 -1.5479 -1.8177
H -1.4130 1.4939 -2.0687
N -1.2882 -1.4641 3.9028
H -2.5794 -0.5509 -1.2160
H 0.4100 -0.5259 -3.4592
C 1.2802 0.8307 -2.0234
C -1.2147 0.5010 -2.4828
H 0.2680 1.1712 -3.8658
O -0.2906 0.4080 4.2093
N -1.3415 -0.4148 4.5877
C 2.5384 -2.0773 0.6665
C -0.1909 -1.3455 3.0654
N 3.3563 -1.5575 -0.2338
H 2.9688 -2.8123 1.3325
H 0.4485 3.3226 1.5823
C -0.7818 -0.4017 -0.0770
N 2.8883 -0.6337 -1.0685
N 0.4348 -0.2195 3.2435
H -1.2634 -1.1250 0.5861
C 1.6127 -0.2379 -1.0204
H 0.9771 1.7310 -1.4861
C -1.5086 -0.5545 -1.4278
H 2.2130 1.0484 -2.5391
N -0.0309 1.7142 0.7865
C -1.0262 0.9446 0.5653
O -0.4011 2.9069 1.4152
C 0.2009 0.4619 -3.0398
C 1.1918 -1.7226 0.7703
C 0.6796 -0.7757 -0.1063

Structure: O/N=C(\S)[C@H]1CCCCc2nncc(Sc3nnon3)c21

22
C6H10O6
O -1.3432 -0.4274 -0.8384
C 2.3445 -1.2048 2.4650
C 0.9134 -1.0686 -0.9248
C -2.1174 1.8093 -0.3076
H -2.5067 0.7128 -2.1309
O -1.9478 1.5810 1.0720
O 0.7958 0.3642 1.0334
H -1.2469 2.3066 -0.7391
C -2.4043 0.5289 -1.0628
O -0.0116 0.6256 -2.3278
H 1.4668 -1.0804 3.0927
C 1.1874 -0.6583 0.5218
C -0.2002 -0.1909 -1.4612
H 2.9547 -2.0300 2.8102
H -1.0692 1.2049 1.1952
H 0.6051 -2.1146 -0.9417
H -2.9763 2.4695 -0.4267
H 1.9052 -0.1324 -2.2527
O 1.9496 -1.5557 1.1290
H -3.2891 0.0379 -0.6706
H 2.9141 -0.2802 2.4510
O 2.0761 -0.8974 -1.6859

Structure: COC(=O)[C@H](O)C(=O)OCCO

45
C19H24O2
C -0.5051 1.9235 2.0493
C -1.1982 -2.6791 -2.3456
H 2.0190 1.2608 2.8752
H -0.0982 -2.8069 -0.4335
C 1.0927 1.4934 -1.1316
H 1.4783 2.2725 7.0039
C 0.0834 2.0079 3.4138
C -0.2246 2.5810 5.7333
H -0.9523 -4.3104 -0.7992
C -0.1049 1.3693 -0.2145
C -2.0408 -1.4390 -2.0861
H -0.1133 -0.7535 -0.0796
C 1.0872 2.1989 5.9990
H -0.4871 -0.0002 -3.8308
C -0.8043 0.0336 -0.3861
H -0.0094 2.1350 -2.8564
H 1.5241 1.3740 -3.2422
H -1.6702 -0.0129 0.2756
H 1.7057 -3.6910 -1.9334
C 0.6556 1.3103 -2.5839
H 0.1202 -2.6272 -4.1696
H 1.5598 2.4690 -0.9945
C -0.0763 -0.0128 -2.8145
C 0.1546 -2.5184 -3.0848
H -1.8042 -3.4060 -2.8905
H 0.5004 -4.6684 -2.7965
C 0.6715 -3.7286 -2.2737
H -0.8531 2.9525 6.5299
C 0.8562 -1.2181 -2.7093
H -1.7418 2.7745 4.2115
H 2.9156 1.4285 5.1789
H 1.8318 0.7394 -0.8519
H -1.9406 0.6849 -2.0459
H 1.2417 -1.2959 -1.6897
O -1.6507 2.2067 1.7931
H -0.8113 2.1804 -0.3979
O 0.3847 1.5028 1.1378
C -0.4443 -3.4537 -1.2368
C 1.3983 1.6275 3.6787
H -2.7292 -1.6197 -1.2557
H -2.6630 -1.2763 -2.9707
C -0.7270 2.4848 4.4428
H 1.7281 -1.0715 -3.3519
C -1.2555 -0.1451 -1.8383
C 1.8968 1.7237 4.9723

Structure: O=C(O[C@H]1CC[C@H]2C[C@H]3CC[C@H]3C[C@H]2C1)c1ccccc1

45
C19H24O2
C 1.0085 1.4727 -1.4282
H -2.8233 -0.7126 3.5506
C 2.4116 -1.1409 0.8629
H 1.9026 -0.5800 2.9216
C -3.3370 -0.2934 2.6972
H 3.1757 -1.7962 0.4264
H 0.6043 1.4846 -0.4139
H 0.2530 1.3456 -3.4401
H -1.7001 -0.6310 1.3461
H 1.4780 2.4452 -1.5909
H 4.1222 -0.0158 -1.0088
C 1.1137 -1.3503 0.1245
C -4.6304 0.1995 2.8356
H 0.3459 -0.6816 0.5154
H 3.6241 1.6656 -0.8160
C 2.0604 0.3705 -1.5760
H 2.3909 0.3939 -2.6216
H 2.1036 0.9510 1.0539
H 2.1704 -1.7655 -1.6647
C -3.3626 0.3018 0.3634
C 2.9156 0.2917 0.7297
C 3.7864 0.0317 1.9776
C -2.7260 0.3935 -0.9793
H 0.5799 -1.2755 -3.3128
C -0.1337 1.2826 -2.4189
H -6.2983 1.1198 1.8439
H -1.5356 -0.2226 -3.0464
H -5.1515 1.2114 -0.3634
H 0.7270 -2.3706 0.1920
H 3.0582 -1.9340 2.8925
O -3.2600 0.8886 -1.9426
C 3.2992 0.6299 -0.6893
H -0.2894 -2.1481 -2.0609
C 0.2188 -1.2076 -2.2826
C 2.7243 -1.0397 2.3712
C -2.7018 -0.2464 1.4621
C 1.4236 -1.0258 -1.3536
O -1.4934 -0.1369 -0.9943
C -5.2923 0.7402 1.7371
H 3.9688 0.8564 2.6627
H 4.7321 -0.4436 1.7154
C -0.7936 -0.0769 -2.2635
H -5.1216 0.1638 3.7979
C -4.6593 0.7937 0.5028
H -0.8889 2.0613 -2.3149

Structure: O=C(O[C@H]1CC[C@H]2C[C@@H]3CC[C@H]3C[C@H]2C1)c1ccccc1

45
C19H24O2
H -2.3408 0.3865 2.1875
H 4.9411 -1.4739 1.5010
H 0.0383 2.7057 0.0333
H -4.6408 1.2430 2.6008
H -0.9544 2.3190 2.2615
C -0.6833 1.8900 0.1590
C -2.6522 0.7955 -1.0152
O 1.7269 -0.8789 -0.7148
H -3.3277 0.9118 -1.8679
C 4.7015 -4.6824 0.4163
C 1.0241 0.3768 -0.8443
H 0.0373 2.4088 -2.4768
C 5.1998 -3.5782 1.1017
H -1.9933 3.2225 1.1800
H -3.8766 2.8463 2.6405
C 3.5778 -4.5522 -0.3932
C -3.4399 0.8743 0.2810
C 2.8090 -0.8727 0.0775
H 0.9268 0.1820 -2.9747
H -0.3843 -0.5983 -2.1098
H 3.1921 -5.4100 -0.9254
H 5.1881 -5.6427 0.5134
C 0.1219 0.6057 0.3550
H -4.0587 2.9780 0.1364
C -0.6210 1.5486 -2.3251
O 3.2198 0.1077 0.6508
H 0.7281 0.6789 1.2585
C -3.9874 1.9290 2.0638
C -4.4053 2.0445 0.5790
H -1.9801 2.8137 -1.2610
H -5.4554 1.9055 0.3302
H -1.2211 1.4466 -3.2316
C -2.6902 1.2303 1.5926
H 1.7684 1.1734 -0.8949
C 4.5742 -2.3453 0.9784
H -2.2311 -0.2086 -1.0985
H -0.5391 -0.2576 0.4668
C 2.9483 -3.3198 -0.5191
H 2.0752 -3.2091 -1.1437
C -1.5257 1.8269 -1.1224
C -1.5622 2.2329 1.3578
H 6.0728 -3.6796 1.7303
C 3.4473 -2.2143 0.1685
C 0.2384 0.2979 -2.1370
H -3.9868 -0.0584 0.4337

Structure: O=C(O[C@H]1CC[C@H]2C[C@@H]3CC[C@@H]3C[C@H]2C1)c1ccccc1

30
C12H17P
H 1.8248 -2.2354 -3.0189
C -0.1685 -1.7881 0.1757
C 2.5731 -1.2838 -0.2322
C -2.0214 1.5019 0.5679
H -3.2514 -0.3652 2.0464
H 0.0191 0.1927 -0.6387
C 1.0207 2.9136 -0.5731
H 0.6272 1.5988 1.0962
H 2.8096 -1.3745 0.8267
C -0.5378 -0.4487 0.0316
H 0.8094 2.1822 -1.3536
H 2.0984 2.9422 -0.4156
H 0.8014 -0.8913 -2.4822
C -1.2015 2.5620 0.5545
H 0.7075 3.8884 -0.9469
H 0.0914 -2.4865 -2.7991
C -2.0397 -2.0954 1.6771
H -2.6291 -2.7384 2.3160
H -0.6526 -3.6465 1.1291
H 2.2654 -0.2582 -0.4420
P 1.2806 -2.5143 -0.6794
C -1.6320 0.0879 0.7105
H 3.4762 -1.5027 -0.8023
C -2.3903 -0.7622 1.5246
C -0.9286 -2.6070 1.0104
C 0.9639 -1.9671 -2.4062
H -1.6593 3.5378 0.4291
C 0.2871 2.5634 0.7210
H -3.0873 1.6871 0.4941
H 0.5437 3.3073 1.4790

Structure: CC/C=C\c1cccc(P(C)C)c1